**Bond lengths and angles, computed (gas phase, atoms numbered as in the SMILES, hydrogens last)**

COC(=O)c1[nH]cnc1S

bond	length (Å)
C1-O2	1.433
O2-C3	1.348
C3=O4	1.210
C3-C5	1.446
C5:N6	1.382
N6:C7	1.346
C7:N8	1.318
N8:C9	1.367
C9-S10	1.738
C9:C5	1.382

angle	value (degrees)
C1-O2-C3	114.3
O2-C3-O4	123.5
O2-C3-C5	111.4
O4-C3-C5	125.1
C3-C5-N6	123.8
C3-C5-C9	131.3
N6-C5-C9	104.9
C5-N6-C7	107.1
N6-C7-N8	112.4
C7-N8-C9	105.2
N8-C9-S10	120.0
N8-C9-C5	110.4
S10-C9-C5	129.6

COC(=O)c1[nH]nc2nc(C)c(SCc3cc(NN)cnn3)cc12

bond	length (Å)
C1-O2	1.436
O2-C3	1.335
C3=O4	1.209
C3-C5	1.461
C5:N6	1.349
N6:N7	1.331
N7:C8	1.349
C8:N9	1.353
N9:C10	1.316
C10-C11	1.498
C10:C12	1.450
C12-S13	1.773
S13-C14	1.833
C14-C15	1.496
C15:C16	1.394
C16:C17	1.382
C17-N18	1.378
N18-N19	1.409
C17:C20	1.406
C20:N21	1.323
N21:N22	1.335
C12:C23	1.372
C23:C24	1.408
C24:C5	1.396
C24:C8	1.418
N22:C15	1.335

angle	value (degrees)
C1-O2-C3	114.3
O2-C3-O4	124.9
O2-C3-C5	111.7
O4-C3-C5	123.3
C3-C5-N6	119.4
C3-C5-C24	135.3
N6-C5-C24	105.3
C5-N6-N7	115.4
N6-N7-C8	103.3
N7-C8-N9	123.1
N7-C8-C24	111.8
N9-C8-C24	125.1
C8-N9-C10	116.1
N9-C10-C11	116.7

COC(=O)c1[nH]nnc1NC(=O)[C@H]1[C@H]2CNCN[C@H]21

bond	length (Å)
C1-O2	1.437
O2-C3	1.339
C3=O4	1.209
C3-C5	1.450
C5:N6	1.357
N6:N7	1.321
N7:N8	1.314
N8:C9	1.357
C9-N10	1.376
N10-C11	1.390
C11=O12	1.220
C11-C13	1.470
C13-C14	1.518
C14-C15	1.522
C15-N16	1.459
N16-C17	1.448
C17-N18	1.462
N18-C19	1.434
C9:C5	1.384
C19-C13	1.539
C19-C14	1.495

angle	value (degrees)
C1-O2-C3	114.5
O2-C3-O4	124.8
O2-C3-C5	112.0
O4-C3-C5	123.2
C3-C5-N6	126.6
C3-C5-C9	130.0
N6-C5-C9	103.5
C5-N6-N7	111.7
N6-N7-N8	107.8
N7-N8-C9	108.6
N8-C9-N10	127.1
N8-C9-C5	108.4
N10-C9-C5	124.5
C9-N10-C11	133.0

COC(=O)c1c(Br)cc2ncc(S(C)(=O)=O)c(O)c2c1OC

bond	length (Å)
C1-O2	1.435
O2-C3	1.333
C3=O4	1.204
C3-C5	1.497
C5:C6	1.408
C6-Br7	1.883
C6:C8	1.367
C8:C9	1.411
C9:N10	1.368
N10:C11	1.305
C11:C12	1.414
C12-S13	1.748
S13-C14	1.764
S13=O15	1.428
S13=O16	1.447
C12:C17	1.390
C17-O18	1.328
C17:C19	1.430
C19:C20	1.426
C20-O21	1.360
O21-C22	1.433
C20:C5	1.378
C19:C9	1.421

angle	value (degrees)
C1-O2-C3	114.3
O2-C3-O4	124.7
O2-C3-C5	111.2
O4-C3-C5	124.1
C3-C5-C6	121.9
C3-C5-C20	118.1
C6-C5-C20	120.0
C5-C6-Br7	119.3
C5-C6-C8	121.3
Br7-C6-C8	119.4
C6-C8-C9	119.7
C8-C9-N10	115.8
C8-C9-C19	120.2
N10-C9-C19	124.0

COC(=O)c1c(Br)ccc2ccccc12

bond	length (Å)
C1-O2	1.434
O2-C3	1.336
C3=O4	1.204
C3-C5	1.495
C5:C6	1.372
C6-Br7	1.889
C6:C8	1.411
C8:C9	1.368
C9:C10	1.416
C10:C11	1.416
C11:C12	1.370
C12:C13	1.411
C13:C14	1.371
C14:C15	1.418
C15:C5	1.426
C15:C10	1.418

angle	value (degrees)
C1-O2-C3	114.3
O2-C3-O4	124.2
O2-C3-C5	111.3
O4-C3-C5	124.5
C3-C5-C6	121.3
C3-C5-C15	119.1
C6-C5-C15	119.5
C5-C6-Br7	120.9
C5-C6-C8	121.7
Br7-C6-C8	117.4
C6-C8-C9	119.4
C8-C9-C10	121.0
C9-C10-C11	121.4
C9-C10-C15	119.3

COC(=O)c1c(C(=O)Nc2cnco2)cc(N(C)C)nc1C(C)C

bond	length (Å)
C1-O2	1.436
O2-C3	1.334
C3=O4	1.214
C3-C5	1.487
C5:C6	1.409
C6-C7	1.509
C7=O8	1.218
C7-N9	1.361
N9-C10	1.380
C10:C11	1.354
C11:N12	1.396
N12:C13	1.284
C13:O14	1.361
C6:C15	1.380
C15:C16	1.408
C16-N17	1.365
N17-C18	1.448
N17-C19	1.450
C16:N20	1.337
N20:C21	1.333
C21-C22	1.515
C22-C23	1.527
C22-C24	1.526
C21:C5	1.400
O14:C10	1.360

angle	value (degrees)
C1-O2-C3	114.8
O2-C3-O4	122.6
O2-C3-C5	112.0
O4-C3-C5	125.4
C3-C5-C6	123.3
C3-C5-C21	119.0
C6-C5-C21	117.7
C5-C6-C7	127.2
C5-C6-C15	119.1
C7-C6-C15	113.7
C6-C7-O8	120.8
C6-C7-N9	116.9
O8-C7-N9	122.2
C7-N9-C10	121.9